# Reaction energies (calculated, isolated molecules, 298.15 K, ±0.5 to 1.1 kcal/mol)

reaction	ΔH (kcal/mol)
NC(C=Cc1ccccn1)c1nnsn1 + 1,3-butadiene, C=CC=C -> NC(c1nnsn1)C1CC=CCC1c1ccccn1	-40.2
C[Si](C)(CCNc1cccc2ccsc12)c1ccccc1 + methane, C -> CCNc1cccc2ccsc12 + trimethylsilylbenzene, C[Si](C)(C)c1ccccc1	3.5
CSc1c(F)cc(S)cc1C(=O)C(=O)NN + chlorine, ClCl -> CSc1c(C(=O)C(=O)NN)cc(S)c(Cl)c1F + hydrogen chloride, Cl	-26.4
O=C(NCO)OCF + water, O -> O=C(O)NCO + OCF	-0.2
NCCC(=O)O + methylamine, CN -> CNC(=O)CCN + water, O	-7.0
N=C(CC(F)(F)F)OCN + chlorine, ClCl -> N=C(OCN)C(Cl)C(F)(F)F + hydrogen chloride, Cl	-21.6